Computed conformers (gas phase, atoms numbered as in the SMILES, hydrogens last, machine-learned potential, ±0.4 kJ/mol)

C[C@@H](CS)[C@@H]1CC[C@@H](S(=O)(=O)[C@@H]2CCC[C@H]2OC(F)(F)F)C1:

| conformer | shape | relative energy (kJ/mol) |
| --- | --- | --- |
| 1 | C1-C2-C3-S4 68°; C2-C3-S4-H29 -70°; C1-C2-C5-C6 -179°; C7-C8-S9-O10 -64°; C8-S9-C12-C13 178° | 0.00 |
| 2 | C1-C2-C3-S4 -65°; C2-C3-S4-H29 74°; C1-C2-C5-C6 178°; C7-C8-S9-O10 -173°; C8-S9-C12-C13 -60° | 5.20 |
| 3 | C1-C2-C3-S4 56°; C2-C3-S4-H29 -64°; C1-C2-C5-C6 -57°; C7-C8-S9-O10 -66°; C8-S9-C12-C13 -179° | 13.18 |
| 4 | C1-C2-C3-S4 -77°; C2-C3-S4-H29 172°; C1-C2-C5-C6 -73°; C7-C8-S9-O10 70°; C8-S9-C12-C13 179° | 13.75 |
| 5 | C1-C2-C3-S4 62°; C2-C3-S4-H29 -74°; C1-C2-C5-C6 70°; C7-C8-S9-O10 65°; C8-S9-C12-C13 178° | 13.76 |

C[C@@H](CS)[C@@H]1CC[C@H](S(=O)(=O)[C@@H]2CCC[C@H]2OC(F)(F)F)C1:

| conformer | shape | relative energy (kJ/mol) |
| --- | --- | --- |
| 1 | C1-C2-C3-S4 -64°; C2-C3-S4-H29 74°; C1-C2-C5-C6 177°; C7-C8-S9-O10 -176°; C8-S9-C12-C13 -169° | 0.00 |
| 2 | C1-C2-C3-S4 -64°; C2-C3-S4-H29 -68°; C1-C2-C5-C6 174°; C7-C8-S9-O10 -48°; C8-S9-C12-C13 178° | 0.89 |
| 3 | C1-C2-C3-S4 67°; C2-C3-S4-H29 -70°; C1-C2-C5-C6 -180°; C7-C8-S9-O10 63°; C8-S9-C12-C13 -69° | 1.06 |
| 4 | C1-C2-C3-S4 68°; C2-C3-S4-H29 -174°; C1-C2-C5-C6 179°; C7-C8-S9-O10 -44°; C8-S9-C12-C13 -172° | 1.64 |
| 5 | C1-C2-C3-S4 64°; C2-C3-S4-H29 75°; C1-C2-C5-C6 179°; C7-C8-S9-O10 54°; C8-S9-C12-C13 -168° | 3.59 |

CP(C)[C@@]1(CC(=O)c2cccnc2)C[C@@H]2CCSC[C@@H]21:

| conformer | shape | relative energy (kJ/mol) |
| --- | --- | --- |
| 1 | C1-P2-C4-C5 172°; P2-C4-C5-C6 136°; C4-C5-C6-O7 95°; C5-C6-C8-C9 -173° | 0.00 |
| 2 | C1-P2-C4-C5 56°; P2-C4-C5-C6 82°; C4-C5-C6-O7 11°; C5-C6-C8-C9 178° | 0.49 |
| 3 | C1-P2-C4-C5 -42°; P2-C4-C5-C6 84°; C4-C5-C6-O7 8°; C5-C6-C8-C9 178° | 0.78 |
| 4 | C1-P2-C4-C5 46°; P2-C4-C5-C6 -77°; C4-C5-C6-O7 -18°; C5-C6-C8-C9 10° | 1.18 |
| 5 | C1-P2-C4-C5 -175°; P2-C4-C5-C6 -74°; C4-C5-C6-O7 -14°; C5-C6-C8-C9 -176° | 1.56 |

CP(C)[C@@]1(CC(=O)c2cccnc2)C[C@@H]2CCSC[C@H]21:

| conformer | shape | relative energy (kJ/mol) |
| --- | --- | --- |
| 1 | C1-P2-C4-C5 56°; P2-C4-C5-C6 -166°; C4-C5-C6-O7 -90°; C5-C6-C8-C9 -176°; C14 on C15 equatorial; C4 on C20 equatorial | 0.00 |
| 2 | C1-P2-C4-C5 44°; P2-C4-C5-C6 -83°; C4-C5-C6-O7 -5°; C5-C6-C8-C9 -179°; C14 on C15 equatorial; C4 on C20 equatorial | 3.05 |
| 3 | C1-P2-C4-C5 63°; P2-C4-C5-C6 -62°; C4-C5-C6-O7 108°; C5-C6-C8-C9 -32°; C14 on C15 equatorial; C4 on C20 equatorial | 5.60 |
| 4 | C1-P2-C4-C5 -40°; P2-C4-C5-C6 -60°; C4-C5-C6-O7 107°; C5-C6-C8-C9 150°; C14 on C15 equatorial; C4 on C20 equatorial | 6.00 |
| 5 | C1-P2-C4-C5 52°; P2-C4-C5-C6 81°; C4-C5-C6-O7 14°; C5-C6-C8-C9 178°; C14 on C15 equatorial; C4 on C20 equatorial | 6.88 |

CP(C)[C@@]1(CC(=O)c2cccnc2)C[C@H]2CCSC[C@H]21:

| conformer | shape | relative energy (kJ/mol) |
| --- | --- | --- |
| 1 | C1-P2-C4-C5 -57°; P2-C4-C5-C6 -80°; C4-C5-C6-O7 -9°; C5-C6-C8-C9 2° | 0.00 |
| 2 | C1-P2-C4-C5 44°; P2-C4-C5-C6 171°; C4-C5-C6-O7 -85°; C5-C6-C8-C9 -165° | 0.82 |
| 3 | C1-P2-C4-C5 41°; P2-C4-C5-C6 174°; C4-C5-C6-O7 90°; C5-C6-C8-C9 -12° | 4.29 |
| 4 | C1-P2-C4-C5 -42°; P2-C4-C5-C6 80°; C4-C5-C6-O7 8°; C5-C6-C8-C9 178° | 4.96 |
| 5 | C1-P2-C4-C5 -40°; P2-C4-C5-C6 78°; C4-C5-C6-O7 12°; C5-C6-C8-C9 173° | 5.06 |

N#CC/C=C(/CF)C1CC1:

| conformer | shape | relative energy (kJ/mol) |
| --- | --- | --- |
| 1 | C2-C3-C4-C5 -108°; C4-C5-C6-F7 3°; C4-C5-C8-C9 48° | 0.00 |
| 2 | C2-C3-C4-C5 119°; C4-C5-C6-F7 0°; C4-C5-C8-C9 56° | 2.76 |
| 3 | C2-C3-C4-C5 112°; C4-C5-C6-F7 -122°; C4-C5-C8-C9 -35° | 12.71 |